## Calculated deprotonation enthalpies (isolated molecules, 298.15 K, ±1.9 kJ/mol)

### OCN=CC=CB(O)O

ion formed	atom	deprotonation enthalpy (kJ/mol)
[O-]B(O)C=CC=NCO	O	1455
[O-]CN=CC=CB(O)O	O	1500

### SC=CC=NCCl

ion formed	atom	deprotonation enthalpy (kJ/mol)
[S-]C=CC=NCCl	S	1376

### CC(=O)OC=CC=O

ion formed	atom	deprotonation enthalpy (kJ/mol)
[CH2-]C(=O)OC=CC=O	C	1455

### C#CC=CCBr

ion formed	atom	deprotonation enthalpy (kJ/mol)
[C-]#CC=CCBr	C	1532

### CC(=O)C=CCBr

ion formed	atom	deprotonation enthalpy (kJ/mol)
[CH2-]C(=O)C=CCBr	C	1492

### CC(=O)CC=CCBr

ion formed	atom	deprotonation enthalpy (kJ/mol)
[CH2-]C(=O)CC=CCBr	C	1499

### CC(=O)NC=CCBr

ion formed	atom	deprotonation enthalpy (kJ/mol)
CC(=O)[N-]C=CCBr	N	1435